Relaxed molecules: calculated positions (Å); atoms in the order of the SMILES, hydrogens last

NCCC(=O)/C=C(\O)CCO:

atom x y z
N1 2.648 -1.453 -2.146
C2 2.272 -2.361 -1.066
C3 0.875 -2.038 -0.576
C4 0.767 -0.692 0.096
O5 1.774 0.008 0.273
C6 -0.542 -0.257 0.530
C7 -0.712 0.936 1.161
O8 0.296 1.767 1.397
C9 -2.038 1.468 1.586
C10 -2.530 2.539 0.612
O11 -2.827 2.007 -0.664
H12 2.852 -0.543 -1.753
H13 3.494 -1.774 -2.594
H14 2.964 -2.338 -0.217
H15 2.271 -3.376 -1.462
H16 0.173 -2.054 -1.413
H17 0.529 -2.788 0.140
H18 -1.400 -0.890 0.362
H19 1.106 1.322 1.039
H20 -1.936 1.909 2.579
H21 -2.767 0.660 1.626
H22 -1.790 3.340 0.545
H23 -3.460 2.963 0.982
H24 -2.019 1.647 -1.037

Bonds of each atom but hydrogen, with their lengths:
N1: C2 1.460, H12 1.012, H13 1.010
C2: N1 1.460, C3 1.515, H14 1.096, H15 1.090
C3: C2 1.515, C4 1.508, H16 1.093, H17 1.093
C4: C3 1.508, O5 1.239, C6 1.446
O5: C4 1.239
C6: C4 1.446, C7 1.360, H18 1.079
C7: C6 1.360, O8 1.328, C9 1.491
O8: C7 1.328, H19 0.991
C9: C7 1.491, C10 1.529, H20 1.091, H21 1.089
C10: C9 1.529, O11 1.414, H22 1.093, H23 1.087
O11: C10 1.414, H24 0.960

Double bonds: C4=O5, C6=C7

O=[N+]([O-])[C@@H]1C=C(c2ccc(F)cc2)C1:

atom x y z
O1 -1.223 3.479 -2.301
N2 -1.307 2.339 -2.724
O3 -1.143 1.998 -3.885
C4 -1.687 1.267 -1.748
C5 -1.222 1.467 -0.338
C6 -0.486 0.336 -0.343
C7 0.308 -0.385 0.639
C8 0.952 -1.569 0.275
C9 1.715 -2.278 1.195
C10 1.824 -1.780 2.480
F11 2.555 -2.457 3.377
C12 1.204 -0.606 2.876
C13 0.444 0.087 1.949
C14 -0.794 0.002 -1.793
H15 -2.750 1.102 -1.914
H16 -1.450 2.228 0.390
H17 0.859 -1.938 -0.737
H18 2.217 -3.196 0.931
H19 1.321 -0.256 3.891
H20 -0.050 1.004 2.240
H21 0.040 0.087 -2.486
H22 -1.328 -0.929 -1.973

Bonds of each atom but hydrogen, with their lengths:
O1: N2 1.219
N2: O1 1.219, O3 1.221, C4 1.499
O3: N2 1.221
C4: N2 1.499, C5 1.498, C14 1.549, H15 1.088
C5: C4 1.498, C6 1.349, H16 1.078
C6: C5 1.349, C7 1.454, C14 1.520
C7: C6 1.454, C8 1.396, C13 1.399
C8: C7 1.396, C9 1.390, H17 1.081
C9: C8 1.390, C10 1.382, H18 1.079
C10: C9 1.382, F11 1.341, C12 1.385
F11: C10 1.341
C12: C10 1.385, C13 1.385, H19 1.080
C13: C7 1.399, C12 1.385, H20 1.081
C14: C4 1.549, C6 1.520, H21 1.088, H22 1.088

Double bonds: O1=N2, C5=C6
Aromatic bonds: C7:C8, C7:C13, C8:C9, C9:C10, C10:C12, C12:C13

O=C(O)N(C1CCC1)[C@@H]1CO1:

atom x y z
O1 -1.497 -0.239 2.752
C2 -1.185 0.374 1.756
O3 -1.390 1.708 1.633
N4 -0.606 -0.147 0.641
C5 -0.318 0.653 -0.541
C6 -0.158 -0.057 -1.899
C7 0.889 1.025 -2.252
C8 1.082 1.264 -0.738
C9 -0.262 -1.527 0.631
C10 0.470 -2.114 1.739
O11 1.124 -1.827 0.495
H12 -1.819 1.962 2.457
H13 -1.075 1.427 -0.618
H14 0.330 -1.023 -1.788
H15 -1.043 -0.159 -2.523
H16 0.427 1.883 -2.737
H17 1.755 0.710 -2.827
H18 1.840 0.597 -0.332
H19 1.242 2.279 -0.381
H20 -0.896 -2.151 0.013
H21 0.339 -3.165 1.959
H22 0.751 -1.476 2.564

Bonds of each atom but hydrogen, with their lengths:
O1: C2 1.210
C2: O1 1.210, O3 1.355, N4 1.360
O3: C2 1.355, H12 0.963
N4: C2 1.360, C5 1.456, C9 1.422
C5: N4 1.456, C6 1.541, C8 1.540, H13 1.085
C6: C5 1.541, C7 1.546, H14 1.088, H15 1.088
C7: C6 1.546, C8 1.545, H16 1.089, H17 1.086
C8: C5 1.540, C7 1.545, H18 1.088, H19 1.088
C9: N4 1.422, C10 1.452, O11 1.425, H20 1.083
C10: C9 1.452, O11 1.434, H21 1.082, H22 1.080
O11: C9 1.425, C10 1.434

Double bond: O1=C2

C=COCN:

atom x y z
C1 -0.659 0.118 1.868
C2 0.007 -0.822 1.193
O3 0.409 -0.789 -0.097
C4 0.074 0.401 -0.825
N5 0.541 0.326 -2.163
H6 -0.904 -0.070 2.900
H7 -0.967 1.057 1.438
H8 0.298 -1.753 1.658
H9 0.529 1.254 -0.320
H10 -1.010 0.515 -0.818
H11 1.546 0.225 -2.189
H12 0.135 -0.463 -2.645

Bonds of each atom but hydrogen, with their lengths:
C1: C2 1.335, H6 1.077, H7 1.078
C2: C1 1.335, O3 1.352, H8 1.081
O3: C2 1.352, C4 1.435
C4: O3 1.435, N5 1.419, H9 1.091, H10 1.090
N5: C4 1.419, H11 1.010, H12 1.010

Double bond: C1=C2

CC#CC/C(C)=N/C:

atom x y z
C1 2.509 1.768 -2.233
C2 1.228 1.250 -1.762
C3 0.163 0.833 -1.381
C4 -1.113 0.310 -0.889
C5 -0.967 -0.392 0.441
C6 0.029 -1.519 0.519
N7 -1.703 0.004 1.400
C8 -1.570 -0.684 2.675
H9 2.503 2.857 -2.244
H10 3.320 1.441 -1.585
H11 2.719 1.421 -3.243
H12 -1.839 1.112 -0.769
H13 -1.513 -0.399 -1.621
H14 0.492 -1.703 -0.447
H15 -0.455 -2.432 0.864
H16 0.818 -1.280 1.234
H17 -1.882 -1.728 2.597
H18 -0.539 -0.670 3.038
H19 -2.201 -0.193 3.409

Bonds of each atom but hydrogen, with their lengths:
C1: C2 1.460, H9 1.089, H10 1.088, H11 1.088
C2: C1 1.460, C3 1.206
C3: C2 1.206, C4 1.464
C4: C3 1.464, C5 1.511, H12 1.088, H13 1.095
C5: C4 1.511, C6 1.506, N7 1.272
C6: C5 1.506, H14 1.087, H15 1.089, H16 1.091
N7: C5 1.272, C8 1.455
C8: N7 1.455, H17 1.092, H18 1.093, H19 1.085

Double bond: C5=N7
Triple bond: C2#C3

CC(=O)N/C=N/CF:

atom x y z
C1 1.700 -1.777 1.597
C2 0.480 -0.944 1.310
O3 -0.419 -0.782 2.105
N4 0.476 -0.346 0.066
C5 -0.536 0.491 -0.365
N6 -0.473 0.996 -1.525
C7 -1.521 1.851 -1.959
F8 -2.525 2.040 -1.018
H9 1.445 -2.530 2.335
H10 2.475 -1.133 2.012
H11 2.093 -2.252 0.700
H12 1.230 -0.517 -0.579
H13 -1.328 0.645 0.357
H14 -1.989 1.424 -2.845
H15 -1.111 2.833 -2.191

Bonds of each atom but hydrogen, with their lengths:
C1: C2 1.505, H9 1.085, H10 1.090, H11 1.088
C2: C1 1.505, O3 1.211, N4 1.380
O3: C2 1.211
N4: C2 1.380, C5 1.382, H12 1.007
C5: N4 1.382, N6 1.267, H13 1.083
N6: C5 1.267, C7 1.420
C7: N6 1.420, F8 1.389, H14 1.089, H15 1.089
F8: C7 1.389

Double bonds: C2=O3, C5=N6

O=N[C@@H](O)CCCO:

atom x y z
O1 -2.307 -0.707 2.393
N2 -2.321 -0.643 1.189
C3 -1.130 0.073 0.630
O4 -0.253 0.472 1.631
C5 -0.490 -0.861 -0.383
C6 0.463 -0.189 -1.370
C7 1.718 0.439 -0.777
O8 1.485 1.682 -0.144
H9 -1.577 0.938 0.125
H10 -0.688 0.261 2.473
H11 -1.300 -1.334 -0.941
H12 0.027 -1.645 0.175
H13 0.776 -0.951 -2.088
H14 -0.071 0.579 -1.934
H15 2.199 -0.265 -0.091
H16 2.419 0.645 -1.584
H17 1.053 1.504 0.697

Bonds of each atom but hydrogen, with their lengths:
O1: N2 1.206
N2: O1 1.206, C3 1.498
C3: N2 1.498, O4 1.389, C5 1.519, H9 1.097
O4: C3 1.389, H10 0.971
C5: C3 1.519, C6 1.528, H11 1.091, H12 1.092
C6: C5 1.528, C7 1.524, H13 1.093, H14 1.092
C7: C6 1.524, O8 1.414, H15 1.094, H16 1.089
O8: C7 1.414, H17 0.962

Double bond: O1=N2

C=C(C)CC(=O)O/N=C\C1CC1:

atom x y z
C1 -3.953 0.610 1.386
C2 -3.220 0.550 0.275
C3 -3.828 0.444 -1.089
C4 -1.721 0.628 0.343
C5 -1.056 -0.658 -0.088
O6 -1.619 -1.662 -0.414
O7 0.314 -0.685 -0.110
N8 0.921 0.528 0.303
C9 2.192 0.421 0.240
C10 2.999 -0.725 -0.181
C11 4.332 -0.919 0.509
C12 4.300 -0.425 -0.896
H13 -5.033 0.574 1.346
H14 -3.492 0.690 2.362
H15 -3.514 -0.479 -1.575
H16 -4.914 0.460 -1.036
H17 -3.503 1.276 -1.719
H18 -1.379 0.862 1.352
H19 -1.338 1.430 -0.290
H20 2.708 1.326 0.547
H21 2.459 -1.607 -0.480
H22 4.636 -1.937 0.691
H23 4.592 -0.217 1.287
H24 4.538 0.613 -1.074
H25 4.581 -1.101 -1.687

Bonds of each atom but hydrogen, with their lengths:
C1: C2 1.332, H13 1.081, H14 1.082
C2: C1 1.332, C3 1.497, C4 1.503
C3: C2 1.497, H15 1.089, H16 1.087, H17 1.093
C4: C2 1.503, C5 1.511, H18 1.091, H19 1.091
C5: C4 1.511, O6 1.196, O7 1.370
O6: C5 1.196
O7: C5 1.370, N8 1.418
N8: O7 1.418, C9 1.277
C9: N8 1.277, C10 1.463, H20 1.086
C10: C9 1.463, C11 1.513, C12 1.515, H21 1.077
C11: C10 1.513, C12 1.490, H22 1.078, H23 1.080
C12: C10 1.515, C11 1.490, H24 1.080, H25 1.078

Double bonds: C1=C2, C5=O6, N8=C9